## Proton affinities of N#CC(N)(CCCl)[N+](=O)[O-] (computed, isolated molecules, 298.15 K, ±2 kJ/mol)

| ion formed | atom | proton affinity (kJ/mol) |
| --- | --- | --- |
| N#CC([NH3+])(CCCl)[N+](=O)[O-] | N | 808.0 |
| [NH+]#CC(N)(CCCl)[N+](=O)[O-] | N | 763.3 |